## Conformers (calculated, gas phase, atoms numbered as in the SMILES, hydrogens last, from a machine-learned potential, ±0.1 kcal/mol)

### CC#C[C@@]1(C#N)S[C@@H]([P@@](C)CCl)[C@H]1F

conformer: shape | ΔE (kcal/mol)
1: S7-C8-P9-C10 -169°; C8-P9-C11-Cl12 -49° | 0.00
2: S7-C8-P9-C10 -169°; C8-P9-C11-Cl12 -49° | 0.04
3: S7-C8-P9-C10 -173°; C8-P9-C11-Cl12 -172° | 2.29
4: S7-C8-P9-C10 -61°; C8-P9-C11-Cl12 -168° | 3.25
5: S7-C8-P9-C10 81°; C8-P9-C11-Cl12 -54° | 4.41

### CC#C[C@@]1(C#N)S[C@@H]([P@](C)CCl)[C@H]1F

1: S7-C8-P9-C10 -73°; C8-P9-C11-Cl12 50° | 0.00
2: S7-C8-P9-C10 30°; C8-P9-C11-Cl12 53° | 1.70
3: S7-C8-P9-C10 37°; C8-P9-C11-Cl12 -69° | 3.14
4: S7-C8-P9-C10 38°; C8-P9-C11-Cl12 177° | 3.62
5: S7-C8-P9-C10 166°; C8-P9-C11-Cl12 -176° | 5.06

### CNC(=O)[C@@H](N)c1ccco1

1: C1-N2-C3-O4 3°; N2-C3-C5-N6 -15°; C3-C5-N6-H17 -85°; C3-C5-C7-C8 13° | 0.00
2: C1-N2-C3-O4 -2°; N2-C3-C5-N6 15°; C3-C5-N6-H17 -161°; C3-C5-C7-C8 -2° | 0.08
3: C1-N2-C3-O4 2°; N2-C3-C5-N6 -156°; C3-C5-N6-H17 -148°; C3-C5-C7-C8 -106°; hydrogen bond N6-H···O4 2.14 Å | 0.22
4: C1-N2-C3-O4 5°; N2-C3-C5-N6 -21°; C3-C5-N6-H17 -75°; C3-C5-C7-C8 115° | 0.90